# Calculated enthalpies of isomers (isolated molecules, 298.15 K)

## C6H8F2O2 (±0.009 eV)

isomer: ΔH relative to the lowest isomer listed (eV)
C=CO[C@@H](O)/C=C\C(F)F: 0.079
C=CO[C@@H](O)/C=C/C(F)F: 0.000

## C12H16O2 (±0.01 eV)

CC(C)C/C(O)=C\Oc1ccccc1: 0.167
CC(C)C/C(O)=C/Oc1ccccc1: 0.000

## C10H9FN2O3 (±0.011 eV)

O=C(CCF)/N=C\c1ccc([N+](=O)[O-])cc1: 0.126
O=C(CCF)/N=C/c1ccc([N+](=O)[O-])cc1: 0.000

## C5H6F3NO2 (±0.009 eV)

O=C1N[C@@H](CO)[C@@H]1C(F)(F)F: 0.000
O=C1N[C@@H](CO)[C@H]1C(F)(F)F: 0.087

## C7H9NO2 (±0.009 eV)

C#CC[C@@H]1N[C@H]1C(=O)OC: 0.000
C#CC[C@@H]1N[C@@H]1C(=O)OC: 0.069

## C4H6ClNO2 (±0.016 eV)

N=C(CCCl)C(=O)O: 0.000
O=CCN(C=O)CCl: 0.627
C=CN(CCl)C(=O)O: 0.094
N#CCCC(O)(O)Cl: 0.195
N#C[C@@](O)(Cl)CCO: 0.830
O=C(O)N(Cl)C1CC1: 1.658
CO[C@@H]1C(=O)N[C@H]1Cl: 1.197
CC(=O)N[C@@H]1O[C@@H]1Cl: 0.926

## C13H10N2O (±0.03 eV)

Oc1ccc2nc(-c3ccccc3)[nH]c2c1: 0.000
C#Cc1cc(Nc2ccccc2)n(C=O)c1: 2.557
COc1ccc2c(ncc3ccccc32)n1: 0.244
C#Cc1nc(O)cc(Cc2ccccc2)n1: 1.959
C#Cc1ccc2ccc(NC(C)=O)cc2n1: 1.586
C#Cc1ccc2ccc(NC(C)=O)nc2c1: 1.256

## C8H15NO (±0.009 eV)

CC(=O)N[C@@H]1CC[C@H](C)C1: 0.000
CC(=O)N[C@@H]1CC[C@@H](C)C1: 0.002